# Vibrations (computed, isolated molecules, harmonic)

## Fc1nnoc1F, C2F2N2O

Harmonic vibrations (cm^-1): 272, 276, 360, 484, 642, 664, 679, 690, 781, 982, 1250, 1296, 1408, 1487, 1765
Zero-point energy: 78 kJ/mol
Entropy at 298.15 K (vibrations below 60 cm^-1 counted as 60): 308.0 J/(mol K)
Rotational constants (GHz): 3.721, 3.703, 1.856

## Fc1nnon1, CFN3O

Harmonic vibrations (cm^-1): 347, 462, 654, 724, 728, 742, 944, 1051, 1111, 1337, 1488, 1650
Zero-point energy: 67 kJ/mol
Entropy at 298.15 K (vibrations below 60 cm^-1 counted as 60): 285.6 J/(mol K)
Rotational constants (GHz): 10.254, 3.932, 2.842